# Computed bond strengths (isolated molecules, 298.15 K, some bonds left out, ±0.02 eV)

## CS(=O)(=O)CNCN

bond	radicals formed	bond dissociation enthalpy (eV)
C-S	[CH3] (methyl radical) + NCNC[S](=O)=O	2.859
C-S	C[S](=O)=O + [CH2]NCN	2.872
C-N	CS(=O)(=O)C[NH] + [CH2]N	3.507
C-N	[CH2]NCS(C)(=O)=O + [NH2] (amino radical)	3.547
C-N	[CH2]S(C)(=O)=O + [NH]CN	3.761
C-H	CS(=O)(=O)[CH]NCN + [H] (hydrogen atom)	3.934
C-H	CS(=O)(=O)CN[CH]N + [H] (hydrogen atom)	4.016
N-H	CS(=O)(=O)C[N]CN + [H] (hydrogen atom)	4.173
N-H	CS(=O)(=O)CNC[NH] + [H] (hydrogen atom)	4.445
C-H	[CH2]S(=O)(=O)CNCN + [H] (hydrogen atom)	4.534

## O=CC#[N+][O-]

bond	radicals formed	bond dissociation enthalpy (eV)
C-C	[CH]=O (formyl radical) + [C]#[N+][O-]	3.661
C-H	O=[C]C#[N+][O-] + [H] (hydrogen atom)	3.733

## CC(=O)Oc1ccc(C(C)C)[nH]1

bond	radicals formed	bond dissociation enthalpy (eV)
C-O	C[C]=O (acetyl radical) + CC(C)c1ccc([O])[nH]1	2.462
C-C	C[CH]c1ccc(OC(C)=O)[nH]1 + [CH3] (methyl radical)	3.219
C-H	C[C](C)c1ccc(OC(C)=O)[nH]1 + [H] (hydrogen atom)	3.634
N-H	CC(=O)OC1=CC=C(C(C)C)[N]1 + [H] (hydrogen atom)	3.708
C-C	[CH3] (methyl radical) + CC(C)c1ccc(O[C]=O)[nH]1	4.147
C-H	[CH2]C(=O)Oc1ccc(C(C)C)[nH]1 + [H] (hydrogen atom)	4.235
C-H	[CH2]C(C)c1ccc(OC(C)=O)[nH]1 + [H] (hydrogen atom)	4.405
C-O	CC([O])=O + CC(C)c1cc[c][nH]1	4.599
C-C	CC(=O)Oc1cc[c][nH]1 + C[CH]C (isopropyl radical)	4.725
C-H	CC(=O)Oc1c[c]c(C(C)C)[nH]1 + [H] (hydrogen atom)	5.178
C-H	CC(=O)Oc1[c]cc(C(C)C)[nH]1 + [H] (hydrogen atom)	5.231

## CCC1CC1 (ethylcyclopropane)

bond	radicals formed	bond dissociation enthalpy (eV)
C-C	[CH3] (methyl radical) + [CH2]C1CC1	3.760
C-H	C[CH]C1CC1 + [H] (hydrogen atom)	4.203
C-C	[CH2]C (ethyl radical) + [CH]1CC1	4.240
C-H	[CH2]CC1CC1 + [H] (hydrogen atom)	4.397
C-H	CC[C]1CC1 + [H] (hydrogen atom)	4.603
C-H	CCC1[CH]C1 + [H] (hydrogen atom)	4.712

## O=C(OCC(F)F)c1cc(S)nn1B(O)O

bond	radicals formed	bond dissociation enthalpy (eV)
S-H	O=C(OCC(F)F)c1cc([S])nn1B(O)O + [H] (hydrogen atom)	3.555
C-C	[CH2]OC(=O)c1cc(S)nn1B(O)O + F[CH]F	3.962
C-O	[O]C(=O)c1cc(S)nn1B(O)O + [CH2]C(F)F	3.980
C-S	O=C(OCC(F)F)c1c[c]nn1B(O)O + [SH] (sulfanyl radical)	3.981
C-H	O=C(O[CH]C(F)F)c1cc(S)nn1B(O)O + [H] (hydrogen atom)	4.310
C-O	O=[C]c1cc(S)nn1B(O)O + [O]CC(F)F	4.386
C-H	O=C(OC[C](F)F)c1cc(S)nn1B(O)O + [H] (hydrogen atom)	4.397
C-F	O=C(OC[CH]F)c1cc(S)nn1B(O)O + [F] (fluorine atom)	5.161
C-H	O=C(OCC(F)F)c1[c]c(S)nn1B(O)O + [H] (hydrogen atom)	5.272
O-H	[O]B(O)n1nc(S)cc1C(=O)OCC(F)F + [H] (hydrogen atom)	5.334
B-N	O=C(OCC(F)F)C1=CC(S)=N[N]1 + O[B]O	5.353
B-O	O=C(OCC(F)F)c1cc(S)nn1[B]O + [OH] (hydroxyl radical)	6.684

## COc1ccc(C2CC2)nc1

bond	radicals formed	bond dissociation enthalpy (eV)
C-O	[CH3] (methyl radical) + [O]c1ccc(C2CC2)nc1	2.650
C-H	[CH2]Oc1ccc(C2CC2)nc1 + [H] (hydrogen atom)	4.241
C-H	COc1ccc([C]2CC2)nc1 + [H] (hydrogen atom)	4.298
C-O	C[O] (methoxy radical) + [c]1ccc(C2CC2)nc1	4.326
C-H	COc1[c]nc(C2CC2)cc1 + [H] (hydrogen atom)	4.574
C-H	COc1ccc(C2[CH]C2)nc1 + [H] (hydrogen atom)	4.704
C-C	COc1cc[c]nc1 + [CH]1CC1	4.740
C-H	COc1c[c]c(C2CC2)nc1 + [H] (hydrogen atom)	4.841
C-H	COc1[c]cc(C2CC2)nc1 + [H] (hydrogen atom)	4.863

## C#CCCOCN(C)C

bond	radicals formed	bond dissociation enthalpy (eV)
C-C	C#C[CH2] + [CH2]OCN(C)C	3.275
C-N	C#CCCOC[N]C + [CH3] (methyl radical)	3.467
C-N	C#CCCO[CH2] + C[N]C	3.495
C-O	C#CCC[O] + [CH2]N(C)C	3.533
C-O	C#CC[CH2] + CN(C)C[O]	3.736
C-H	C#C[CH]COCN(C)C + [H] (hydrogen atom)	3.923
C-H	C#CCCOCN([CH2])C + [H] (hydrogen atom)	4.066
C-H	C#CCCO[CH]N(C)C + [H] (hydrogen atom)	4.093
C-H	C#CC[CH]OCN(C)C + [H] (hydrogen atom)	4.150
C-C	[C]#C + [CH2]COCN(C)C	5.460
C-H	[C]#CCCOCN(C)C + [H] (hydrogen atom)	5.780

## CC(=O)OC(CN)CCN

bond	radicals formed	bond dissociation enthalpy (eV)
C-C	CC(=O)O[CH]CCN + [CH2]N	3.599
C-C	[CH2]C(CN)OC(C)=O + [CH2]N	3.661
C-N	[CH2]CC(CN)OC(C)=O + [NH2] (amino radical)	3.738
C-N	[CH2]C(CCN)OC(C)=O + [NH2] (amino radical)	3.746
C-H	CC(=O)OC([CH]N)CCN + [H] (hydrogen atom)	3.931
C-H	CC(=O)OC(CN)C[CH]N + [H] (hydrogen atom)	3.956
C-O	CC([O])=O + NC[CH]CCN	3.971
C-C	CC(=O)O[CH]CN + [CH2]CN	3.979
C-C	[CH3] (methyl radical) + NCCC(CN)O[C]=O	4.084
C-H	CC(=O)O[C](CN)CCN + [H] (hydrogen atom)	4.276
C-H	[CH2]C(=O)OC(CN)CCN + [H] (hydrogen atom)	4.280
C-H	CC(=O)OC([CH]CN)CN + [H] (hydrogen atom)	4.324
N-H	CC(=O)OC(C[NH])CCN + [H] (hydrogen atom)	4.326
C-O	C[C]=O (acetyl radical) + NCCC([O])CN	4.351
N-H	CC(=O)OC(CN)CC[NH] + [H] (hydrogen atom)	4.380